**Enthalpies of homolysis (calculated, gas phase, 298.15 K, ±0.02 eV)**

CC(C)c1cccnc1CN

{"bond": "C-C", "radicals_formed": "[CH3] (methyl radical) + C[CH]c1cccnc1CN", "enthalpy_of_homolysis_ev": 3.286}
{"bond": "C-C", "radicals_formed": "C[CH]C (isopropyl radical) + NCc1[c]cccn1", "enthalpy_of_homolysis_ev": 4.327}
{"bond": "C-C", "radicals_formed": "CC(C)c1[c]nccc1 + [CH2]N", "enthalpy_of_homolysis_ev": 3.890}
{"bond": "C-N", "radicals_formed": "[CH2]c1ncccc1C(C)C + [NH2] (amino radical)", "enthalpy_of_homolysis_ev": 3.263}
{"bond": "C-H", "radicals_formed": "[CH2]C(C)c1cccnc1CN + [H] (hydrogen atom)", "enthalpy_of_homolysis_ev": 4.392}
{"bond": "C-H", "radicals_formed": "C[C](C)c1cccnc1CN + [H] (hydrogen atom)", "enthalpy_of_homolysis_ev": 3.902}
{"bond": "C-H", "radicals_formed": "CC(C)c1[c]ccnc1CN + [H] (hydrogen atom)", "enthalpy_of_homolysis_ev": 4.817}
{"bond": "C-H", "radicals_formed": "CC(C)c1c[c]cnc1CN + [H] (hydrogen atom)", "enthalpy_of_homolysis_ev": 4.897}
{"bond": "C-H", "radicals_formed": "CC(C)c1cc[c]nc1CN + [H] (hydrogen atom)", "enthalpy_of_homolysis_ev": 4.651}
{"bond": "C-H", "radicals_formed": "CC(C)c1cccnc1[CH]N + [H] (hydrogen atom)", "enthalpy_of_homolysis_ev": 3.307}
{"bond": "N-H", "radicals_formed": "CC(C)c1cccnc1C[NH] + [H] (hydrogen atom)", "enthalpy_of_homolysis_ev": 4.316}

CC(C)c1cccnc1N(C)C

{"bond": "C-C", "radicals_formed": "[CH3] (methyl radical) + C[CH]c1cccnc1N(C)C", "enthalpy_of_homolysis_ev": 3.250}
{"bond": "C-C", "radicals_formed": "C[CH]C (isopropyl radical) + CN(C)c1[c]cccn1", "enthalpy_of_homolysis_ev": 4.137}
{"bond": "C-N", "radicals_formed": "CC(C)c1[c]nccc1 + C[N]C", "enthalpy_of_homolysis_ev": 3.942}
{"bond": "C-N", "radicals_formed": "C[N]c1ncccc1C(C)C + [CH3] (methyl radical)", "enthalpy_of_homolysis_ev": 3.007}
{"bond": "C-H", "radicals_formed": "[CH2]C(C)c1cccnc1N(C)C + [H] (hydrogen atom)", "enthalpy_of_homolysis_ev": 4.392}
{"bond": "C-H", "radicals_formed": "C[C](C)c1cccnc1N(C)C + [H] (hydrogen atom)", "enthalpy_of_homolysis_ev": 3.783}
{"bond": "C-H", "radicals_formed": "CC(C)c1[c]ccnc1N(C)C + [H] (hydrogen atom)", "enthalpy_of_homolysis_ev": 4.813}
{"bond": "C-H", "radicals_formed": "CC(C)c1c[c]cnc1N(C)C + [H] (hydrogen atom)", "enthalpy_of_homolysis_ev": 4.927}
{"bond": "C-H", "radicals_formed": "CC(C)c1cc[c]nc1N(C)C + [H] (hydrogen atom)", "enthalpy_of_homolysis_ev": 4.640}
{"bond": "C-H", "radicals_formed": "[CH2]N(C)c1ncccc1C(C)C + [H] (hydrogen atom)", "enthalpy_of_homolysis_ev": 4.093}